Electron affinities of radicals (calculated, gas phase, 298.15 K, ±1.9 kJ/mol):

radical: anion | electron affinity (kJ/mol)
[N-]=[N+]=NC(=O)C[NH]: [N-]=[N+]=NC(=O)C[NH-] | 143.5
[N-]=[N+]=NC(=O)[CH]N: [N-]=[N+]=NC(=O)[CH-]N | 148.5
[N-]=[N+]=NC(=O)[CH]O: [N-]=[N+]=NC(=O)[CH-]O | 177.5
[N-]=[N+]=NC(=O)CCC[O]: [N-]=[N+]=NC(=O)CCC[O-] | 215.9
[N-]=[N+]=NC(=O)[CH]F: [N-]=[N+]=NC(=O)[CH-]F | 220.8
[N-]=[N+]=NC(=O)[CH]Oc1ccccc1: [N-]=[N+]=NC(=O)[CH-]Oc1ccccc1 | 221.2
[N-]=[N+]=NC(=O)[CH]Cc1ccccc1: [N-]=[N+]=NC(=O)[CH-]Cc1ccccc1 | 229.3
[N-]=[N+]=NC(=O)[CH]CCO: [N-]=[N+]=NC(=O)[CH-]CCO | 253.3
[N-]=[N+]=NC(=O)C[O]: [N-]=[N+]=NC(=O)C[O-] | 254.8
[N-]=[N+]=NC(=O)[CH]CF: [N-]=[N+]=NC(=O)[CH-]CF | 259.4
[N-]=[N+]=NC(=O)[CH]C=O: [N-]=[N+]=NC(=O)[CH-]C=O | 320.4